Acidities of CC(C)(C)CC=CCO (calculated, isolated molecules, 298.15 K, ±0.5 kcal/mol):

ion formed,atom,deprotonation enthalpy (kcal/mol)
CC(C)(C)CC=CC[O-],O,373.1